Tautomeric equilibria, computed (isolated molecules, 298.15 K, ±0.4 kcal/mol):

tautomer A,tautomer B,ΔH (A to B) (kcal/mol),ΔG (A to B) (kcal/mol),B at equilibrium (%)
C=CCCCC(=O)OO,C=CCCC=C(O)OO,27.3,26.2,<1
O=C(O)CC=CS,OC(O)=CCC=S,23.1,23.4,<1
O=C(O)CC=CS,OC(O)=CC=CS,18.8,19.2,<1
O=C(O)CC=CS,O=C(O)CCC=S,0.9,0.5,31
SC=Cc1cccs1,S=CCc1cccs1,4.7,5.0,<1
NCc1ccnc(N)c1,N=c1cc(CN)cc[nH]1,13.1,13.3,<1
NC1CCOC1=O,NC1=CCOC1O,19.6,19.3,<1
NC1CCOC1=O,NC1=C(O)OCC1,23.5,23.3,<1
NC1CCOC1=O,N=C1CCOC1O,20.0,19.8,<1
C=Cc1[nH]ncc1C,C=Cc1n[nH]cc1C,-0.4,-0.2,58
C=Cc1[nH]ncc1C,CC=C1N=NC=C1C,18.5,18.2,<1
C#CCC(O)CC=O,C#CCC(O)C=CO,7.5,7.7,<1
CNc1ccncc1O,CNC1=CC=NCC1=O,12.5,11.4,<1
CNc1ccncc1O,CN=C1C=CNCC1=O,23.6,23.3,<1
CNc1ccncc1O,CNC1C=CN=CC1=O,30.2,29.9,<1
CNc1ccncc1O,CN=c1cc[nH]cc1O,8.7,9.1,<1
O=[N+]([O-])CC#CCCl,[O-][N+](O)=CC#CCCl,6.5,6.6,<1
Oc1ccccc1Cl,O=C1CC=CC=C1Cl,20.9,19.9,<1
CSCC=NC[N+](=O)[O-],CSCC=NC=[N+]([O-])O,8.1,8.5,<1
CC(=O)OCC=CCO,C=C(O)OCC=CCO,27.0,26.1,<1